Calculated reaction enthalpies from bond strengths (isolated molecules, 298.15 K, bond dissociation enthalpies in kcal/mol, from a machine-learned potential, ±0.5 kcal/mol):

C=CC(=C)S(C)(=O)=O + S -> C=CS + C=CS(C)(=O)=O; broken C-C in C=CC(=C)S(C)(=O)=O 115.2, S-H in S 90.9; formed C-S in C=CS 86.2, C-H in C=CS(C)(=O)=O 111.2; ΔH 206.1 - 197.4 = 8.7 kcal/mol